# Electron affinities of radicals, computed (isolated molecules, 298.15 K, from a machine-learned potential, ±2 kJ/mol)

radical: anion, electron affinity (kJ/mol)
COC(=O)NCC[NH]: COC(=O)NCC[NH-], 130.6
COCNC(=O)O[CH]C#N: COCNC(=O)O[CH-]C#N, 162.7
COC(=O)N[CH]C=O: COC(=O)N[CH-]C=O, 171.6
[CH2]C(=O)OCNC(=O)OC: [CH2-]C(=O)OCNC(=O)OC, 176.0
COC(=O)N[CH]S(C)(=O)=O: COC(=O)N[CH-]S(C)(=O)=O, 192.0
COCNC(=O)O[CH]C(=O)O: COCNC(=O)O[CH-]C(=O)O, 196.2
COC(=O)NC[O]: COC(=O)NC[O-], 235.6
[CH2]S(=O)(=O)CNC(=O)OC: [CH2-]S(=O)(=O)CNC(=O)OC, 239.9
COC(=O)[N]CN(C)C: COC(=O)[N-]CN(C)C, 261.4
COC(=O)[N]CCN: COC(=O)[N-]CCN, 267.7
COC[N]C(=O)OC: COC[N-]C(=O)OC, 273.9
COC(=O)[N]CO: COC(=O)[N-]CO, 289.2
COC(=O)[N]CF: COC(=O)[N-]CF, 294.6
COC(=O)[N]COC(C)=O: COC(=O)[N-]COC(C)=O, 299.2
COC(=O)[N]CC=O: COC(=O)[N-]CC=O, 300.0
COC[N]C(=O)OCBr: COC[N-]C(=O)OCBr, 327.8
COC[N]C(=O)OCC#N: COC[N-]C(=O)OCC#N, 328.7
COC(=O)[N]CS(C)(=O)=O: COC(=O)[N-]CS(C)(=O)=O, 340.0
COC[N]C(=O)OCC(=O)O: COC[N-]C(=O)OCC(=O)O, 346.1
COCNC(=O)OCC([O])=O: COCNC(=O)OCC(=O)[O-], 383.7